**Reaction enthalpies from bond strengths, calculated (isolated molecules, 298.15 K, bond dissociation enthalpies in kJ/mol, ±2 kJ/mol)**

CSC1CCC(N)C1 + Br → CSC1CCC(Br)C1 + N
Broken: C-N in CSC1CCC(N)C1 352.8, Br-H in Br 364.7
Formed: C-Br in CSC1CCC(Br)C1 290.6, N-H in N 448.6
ΔH = 717.5 - 739.2 = -21.7 kJ/mol

Cc1ccc(C2CCC(CO)C2)cc1 + Cl → CCl + OCC1CCC(c2ccccc2)C1
Broken: C-C in Cc1ccc(C2CCC(CO)C2)cc1 432.2, Cl-H in Cl 431.1
Formed: C-Cl in CCl 349.7, C-H in OCC1CCC(c2ccccc2)C1 473.2
ΔH = 863.3 - 822.9 = 40.4 kJ/mol

Clc1ccc(C2CCCC2)cc1 + S → SC1CCCC1 + Clc1ccccc1
Broken: C-C in Clc1ccc(C2CCCC2)cc1 417.7, S-H in S 380.5
Formed: C-S in SC1CCCC1 299.7, C-H in Clc1ccccc1 474.5
ΔH = 798.2 - 774.2 = 24.0 kJ/mol

FC(F)(F)C1CCC(c2ccccc2)C1 + ClCl → Cl + FC(F)(F)C1CCC(c2ccccc2)C1Cl
Broken: H-C in FC(F)(F)C1CCC(c2ccccc2)C1 408.3, Cl-Cl in ClCl 242.0
Formed: H-Cl in Cl 431.1, C-Cl in FC(F)(F)C1CCC(c2ccccc2)C1Cl 342.6
ΔH = 650.3 - 773.7 = -123.4 kJ/mol